Calculated positions (Å) and forces (eV/Å, ±0.009), distorted molecules. Atoms in the order of the SMILES, hydrogens last

C=C/C=C(/CC)C(=O)c1ccc(Cl)cc1

Energy above the relaxed shape: 0.648 eV

28
positions, forces
C -0.245 -1.960 -3.133 0.207 -0.140 0.009
C 0.037 -1.013 -2.229 -1.843 0.626 -0.641
C -0.998 0.066 -1.982 8.808 0.525 6.119
C -0.697 1.047 -1.015 -1.601 -1.348 -2.142
C -1.683 2.163 -0.814 0.066 0.155 0.182
C -2.237 2.195 0.609 -0.061 0.017 -0.007
C 0.558 1.179 -0.204 0.017 -0.285 -0.217
O 1.198 2.213 -0.267 -0.093 -0.009 -0.014
C 0.979 0.085 0.719 -0.031 0.014 0.024
C 0.134 -0.975 1.047 0.023 0.007 -0.003
C 0.545 -1.950 1.947 -0.010 -0.025 0.000
C 1.811 -1.859 2.507 0.008 -0.006 0.003
Cl 2.337 -3.078 3.615 -0.004 0.000 0.007
C 2.670 -0.810 2.196 -0.013 0.016 -0.024
C 2.245 0.164 1.306 -0.018 -0.028 0.008
H -1.187 -1.958 -3.667 0.038 -0.020 0.007
H 0.457 -2.747 -3.361 0.002 -0.060 -0.037
H 0.991 -1.038 -1.718 -0.179 0.280 0.114
H -1.804 0.085 -2.494 -5.350 0.158 -3.389
H -1.178 3.106 -1.026 -0.015 0.045 0.003
H -2.494 2.052 -1.532 0.001 0.018 0.005
H -2.756 1.266 0.846 0.012 0.012 -0.007
H -1.438 2.331 1.338 0.020 0.000 0.014
H -2.940 3.018 0.732 -0.001 0.004 0.009
H -0.846 -1.040 0.599 -0.021 0.009 -0.017
H -0.103 -2.774 2.211 0.010 0.018 -0.007
H 3.649 -0.764 2.647 0.014 -0.003 0.008
H 2.882 0.997 1.052 0.015 0.019 -0.006

C[C@@H]1C[C@@H]1[N+](=O)[O-]

Energy above the relaxed shape: 0.775 eV

14
positions, forces
C -1.081 -0.722 0.973 -2.453 1.356 -0.039
C 0.250 -0.690 0.485 5.144 -0.053 -1.407
C 1.123 0.600 0.573 1.318 -2.646 0.077
C 0.707 0.066 -0.777 0.676 0.688 0.803
N -0.256 0.881 -1.504 1.439 -4.548 -4.379
O -0.987 1.580 -0.920 -1.973 2.554 1.088
O -0.332 0.522 -2.757 -0.020 1.607 2.808
H -1.154 -0.971 2.009 0.081 -0.225 0.674
H -1.588 0.264 0.823 0.358 -0.845 0.195
H -1.603 -1.441 0.392 -0.950 -0.734 -0.277
H 0.888 -1.648 0.509 -1.291 1.452 0.267
H 2.212 0.409 0.814 -1.549 0.681 -0.174
H 0.603 1.428 0.987 -0.072 0.638 0.053
H 1.484 -0.338 -1.434 -0.709 0.075 0.313

C=CCO[C@@H](C=C)[S@](C)=O

Energy above the relaxed shape: 1.561 eV

22
positions, forces
C 0.958 1.161 -3.094 -6.785 -0.746 6.274
C 0.188 1.654 -1.957 4.589 0.012 -3.694
C -0.923 0.900 -1.343 1.005 -0.092 0.523
O -0.654 0.596 0.054 -0.341 0.269 -0.542
C 0.330 -0.373 0.227 0.200 -0.394 -1.647
C 1.116 -0.213 1.461 -0.761 -1.773 -2.726
C 1.079 0.772 2.249 -2.526 6.554 3.027
S -0.554 -2.065 0.172 -0.560 2.400 -0.326
C -1.494 -1.724 1.671 2.816 -2.221 0.484
O 0.454 -3.067 0.463 0.988 -1.309 0.490
H 0.564 0.262 -3.493 0.108 -0.847 -0.596
H 1.642 1.678 -3.559 3.559 2.624 -2.110
H 0.607 2.623 -1.549 -1.076 -1.180 -0.081
H -1.126 0.006 -1.930 -0.062 -0.164 0.149
H -1.769 1.537 -1.343 -1.080 0.358 0.244
H 1.029 -0.379 -0.664 -0.618 -0.239 0.840
H 1.800 -0.950 1.642 1.514 -2.162 0.327
H 1.609 0.905 3.188 0.342 -0.483 -0.364
H 0.345 1.696 2.084 1.519 -2.208 0.090
H -2.122 -2.547 1.757 -1.314 -1.432 0.185
H -2.027 -0.865 1.659 -1.426 2.765 -0.308
H -0.795 -1.782 2.515 -0.091 0.267 -0.240

C#C/C=N\Cc1ccco1

Energy above the relaxed shape: 4.094 eV

17
positions, forces
C 1.356 1.153 2.963 -5.568 -2.933 25.494
C 1.667 1.258 1.944 4.425 3.204 -22.319
C 1.673 1.664 0.451 2.073 0.400 2.936
N 1.594 0.885 -0.526 -1.051 -1.195 -0.756
C 1.107 -0.485 -0.285 -1.863 1.555 3.246
C -0.342 -0.611 -0.695 5.466 -0.039 2.291
C -0.860 -1.376 -1.563 -2.707 -2.478 -6.750
C -2.274 -0.974 -1.631 3.155 -0.220 2.653
C -2.523 -0.239 -0.552 2.913 0.267 0.678
O -1.204 -0.073 0.055 -4.767 3.779 2.642
H 1.233 0.993 4.300 0.285 0.615 -5.337
H 2.040 2.704 0.282 -0.580 -0.791 0.095
H 1.159 -0.828 0.811 -0.005 0.890 -1.161
H 1.652 -1.188 -0.767 1.776 -1.773 -2.034
H -0.382 -1.924 -2.402 -0.225 0.449 1.033
H -2.937 -1.431 -2.184 -3.350 -1.846 -3.035
H -3.360 0.258 -0.115 0.021 0.114 0.325

C=C[C@@H](O)OC(=O)CP(C)C

Energy above the relaxed shape: 7.729 eV

24
positions, forces
C -0.986 2.751 2.975 1.561 3.507 -10.638
C -0.186 1.833 2.622 1.311 -3.910 -5.509
C 0.043 1.768 0.913 2.750 -1.951 5.944
O 1.335 1.352 0.777 3.875 1.767 -0.875
O -0.598 0.710 0.595 -7.052 -7.498 -2.685
C -0.589 0.184 -0.988 5.202 8.239 4.673
O 0.162 1.063 -1.477 -2.803 -3.963 -1.559
C -1.224 -1.019 -1.360 -5.237 0.634 -0.123
P -0.226 -2.511 -1.541 -0.798 -1.530 3.421
C 0.688 -2.428 0.372 -0.037 7.699 -5.537
C 1.029 -1.850 -2.517 3.082 -1.144 -1.454
H -1.383 2.827 3.763 -5.363 1.025 11.153
H -1.397 3.510 2.165 1.253 -1.321 1.783
H -0.087 0.774 3.019 0.541 1.817 -0.033
H -0.174 2.523 0.295 -0.941 3.867 -1.512
H 1.534 1.658 -0.124 0.624 -0.551 0.551
H -2.269 -1.231 -0.710 3.094 0.655 -1.372
H -1.647 -0.566 -2.322 0.327 -1.484 0.420
H 1.343 -3.085 0.153 4.214 -5.384 -0.384
H 1.373 -1.400 0.317 -2.383 -2.226 0.696
H -0.051 -2.525 1.026 -2.502 -0.424 3.029
H 1.832 -2.656 -2.673 -1.073 0.993 0.286
H 1.518 -1.049 -1.978 0.138 0.632 -0.616
H 0.650 -1.662 -3.529 0.218 0.550 0.341

CP(C)[C@@H]1CC[C@@H]1[N+](=O)[O-]

Energy above the relaxed shape: 0.272 eV

22
positions, forces
C -0.948 -0.937 2.017 1.124 -0.661 0.087
P 0.221 -1.152 0.571 0.264 1.106 1.044
C -0.634 -2.446 -0.313 -0.454 -0.582 -0.368
C -0.331 0.272 -0.484 -0.908 -0.217 0.096
C 0.403 0.266 -1.840 1.153 0.909 0.962
C 1.399 1.350 -1.244 -0.209 -1.265 -0.452
C 0.336 1.619 -0.227 -1.300 1.970 0.421
N 0.716 1.983 1.185 2.566 -0.540 -1.108
O 1.930 2.046 1.409 -0.575 0.053 0.046
O -0.141 2.178 1.994 -1.399 0.242 0.840
H -0.653 -0.122 2.686 -0.182 -0.043 -0.406
H -1.955 -0.863 1.668 -0.725 0.398 -0.177
H -0.894 -1.855 2.610 0.091 0.013 -0.064
H -0.580 -3.365 0.245 0.064 -0.358 0.424
H -0.143 -2.667 -1.252 -0.026 0.164 -0.292
H -1.686 -2.226 -0.462 -0.187 0.083 -0.219
H -1.436 0.321 -0.526 0.472 -0.141 0.041
H 0.868 -0.638 -2.150 0.299 -0.810 -0.195
H -0.172 0.657 -2.633 -0.746 0.453 -0.819
H 1.779 2.116 -1.890 -0.108 0.571 -0.169
H 2.231 0.859 -0.777 0.383 -0.303 0.214
H -0.316 2.496 -0.502 0.404 -1.041 0.092